# Isomers, calculated (isolated molecules, 298.15 K, ±0.013 eV)

## C16H25NO3

isomer	ΔH relative to the lowest isomer listed (eV)
C=C[C@@]12N[C@@H]3[C@H](CO)[C@@H]3[C@@H]1[C@@H](CCO)CC[C@@H]2C(C)=O	0.000
C=C[C@@]12N[C@@H]3[C@@H](CO)[C@@H]3[C@@H]1[C@H](CCO)CC[C@@H]2C(C)=O	0.050
C=C[C@@]12N[C@@H]3[C@@H](CO)[C@@H]3[C@H]1[C@@H](CCO)CC[C@H]2C(C)=O	0.250

## C14H25N3O2

isomer	ΔH relative to the lowest isomer listed (eV)
CO[C@@](O)(c1cc[nH]c1)[C@H]1CCC[C@@H](N(C)C)CN1	0.000
CO[C@@](O)(c1cc[nH]c1)[C@@H]1CCC[C@@H](N(C)C)CN1	0.001
CO[C@@](O)(c1cc[nH]c1)[C@@H]1CCC[C@H](N(C)C)CN1	0.124
CO[C@@](O)(c1cc[nH]c1)[C@H]1CCC[C@H](N(C)C)CN1	0.192

## C9H16N4

isomer	ΔH relative to the lowest isomer listed (eV)
CN(C)c1cc(CN)nc(CN)c1	0.000
c1[nH]nnc1NCC1CCCCC1	0.580
CC(C)(C)NCCc1nccnn1	0.852
CN(Cc1cnncn1)C(C)(C)C	1.206
CN(C)CC(C)(C)c1ccnnn1	1.899